Proton affinities, computed (isolated molecules, 298.15 K, ±0.6 kcal/mol):

CCCNC(=O)c1cccc(S)c1

ion formed	atom	proton affinity (kcal/mol)
CCCNC(=[OH+])c1cccc(S)c1	O	218.6
CCCNC(=O)c1cccc([SH2+])c1	S	189.5

CCCNC(=O)c1cccc(SC)c1

ion formed	atom	proton affinity (kcal/mol)
CCCNC(=[OH+])c1cccc(SC)c1	O	220.6
CCCNC(=O)c1cccc([SH+]C)c1	S	201.7

CCCNC(=O)c1cccc([N+](=O)[O-])c1

ion formed	atom	proton affinity (kcal/mol)
CCCNC(=[OH+])c1cccc([N+](=O)[O-])c1	O	210.8